**Calculated conformers (isolated molecules, atoms numbered as in the SMILES, hydrogens last, machine-learned potential, ±0.004 eV)**

**NC(=O)[C@@H]1OCC[C@H]1NC(=O)c1cc2c(o1)NCCC2**

| conformer | shape | relative energy (eV) |
| --- | --- | --- |
| 1 | H21-N1-C2-O3 7°; N1-C2-C4-O5 -169°; C7-C8-N9-C10 -174°; C8-N9-C10-O11 1°; N9-C10-C12-C13 -179°; hydrogen bond N1-H···O11 1.97 Å | 0.000 |
| 2 | H21-N1-C2-O3 2°; N1-C2-C4-O5 6°; C7-C8-N9-C10 -68°; C8-N9-C10-O11 12°; N9-C10-C12-C13 179° | 0.001 |
| 3 | H21-N1-C2-O3 -2°; N1-C2-C4-O5 -9°; C7-C8-N9-C10 56°; C8-N9-C10-O11 -9°; N9-C10-C12-C13 179° | 0.013 |
| 4 | H21-N1-C2-O3 172°; N1-C2-C4-O5 -5°; C7-C8-N9-C10 -77°; C8-N9-C10-O11 -2°; N9-C10-C12-C13 178° | 0.065 |
| 5 | H21-N1-C2-O3 10°; N1-C2-C4-O5 -160°; C7-C8-N9-C10 -178°; C8-N9-C10-O11 -2°; N9-C10-C12-C13 -180°; hydrogen bond N1-H···O11 2.10 Å | 0.069 |

**NC(=O)[C@@H]1OCC[C@@H]1S(N)(=O)=O**

| conformer | shape | relative energy (eV) |
| --- | --- | --- |
| 1 | H13-N1-C2-O3 -10°; N1-C2-C4-O5 -9°; C7-C8-S9-N10 158°; C8-S9-N10-H21 74°; hydrogen bond N10-H···O3 1.99 Å | 0.000 |
| 2 | H13-N1-C2-O3 -175°; N1-C2-C4-O5 3°; C7-C8-S9-N10 168°; C8-S9-N10-H21 79°; hydrogen bond N10-H···O3 1.98 Å | 0.005 |
| 3 | H13-N1-C2-O3 168°; N1-C2-C4-O5 2°; C7-C8-S9-N10 -57°; C8-S9-N10-H21 -90°; hydrogen bond N10-H···O3 2.06 Å | 0.132 |
| 4 | H13-N1-C2-O3 170°; N1-C2-C4-O5 -102°; C7-C8-S9-N10 -36°; C8-S9-N10-H21 81°; hydrogen bond N10-H···O3 2.00 Å | 0.157 |
| 5 | H13-N1-C2-O3 -10°; N1-C2-C4-O5 19°; C7-C8-S9-N10 66°; C8-S9-N10-H21 113° | 0.199 |

**NC(=O)[C@@H]1OCC[C@H]1S(N)(=O)=O**

| conformer | shape | relative energy (eV) |
| --- | --- | --- |
| 1 | H13-N1-C2-O3 174°; N1-C2-C4-O5 2°; C7-C8-S9-N10 -171°; C8-S9-N10-H21 80°; hydrogen bond N10-H···O3 2.00 Å | 0.000 |
| 2 | H13-N1-C2-O3 4°; N1-C2-C4-O5 5°; C7-C8-S9-N10 -165°; C8-S9-N10-H21 -69°; hydrogen bond N10-H···O3 2.02 Å | 0.076 |
| 3 | H13-N1-C2-O3 -2°; N1-C2-C4-O5 -14°; C7-C8-S9-N10 173°; C8-S9-N10-H21 97° | 0.114 |
| 4 | H13-N1-C2-O3 5°; N1-C2-C4-O5 -13°; C7-C8-S9-N10 -72°; C8-S9-N10-H21 127° | 0.143 |
| 5 | H13-N1-C2-O3 168°; N1-C2-C4-O5 -164°; C7-C8-S9-N10 58°; C8-S9-N10-H21 118°; hydrogen bond N1-H···O11 2.21 Å | 0.174 |

**NC(=O)[C@@H]1OCN[C@@H]2CCS[C@@H](C[C@H]3CCC[C@H](NO)C3)[C@]21Br**

| conformer | shape | relative energy (eV) |
| --- | --- | --- |
| 1 | H24-N1-C2-O3 -8°; N1-C2-C4-O5 7°; S11-C12-C13-C14 -94°; C12-C13-C14-C15 63°; C17-C18-N19-O20 75°; C2 on C4 equatorial; C9 on C8 equatorial; C12 on C22 equatorial; Br23 on C22 axial; N7 on C8 equatorial; C13 on C12 axial; Br23 on C22 axial; C4 on C22 equatorial; C13 on C14 axial; N19 on C18 equatorial | 0.000 |
| 2 | H24-N1-C2-O3 -8°; N1-C2-C4-O5 7°; S11-C12-C13-C14 -93°; C12-C13-C14-C15 64°; C17-C18-N19-O20 -55°; C2 on C4 equatorial; C9 on C8 equatorial; C12 on C22 equatorial; Br23 on C22 axial; N7 on C8 equatorial; C13 on C12 axial; Br23 on C22 axial; C4 on C22 equatorial; C13 on C14 axial; N19 on C18 equatorial | 0.042 |
| 3 | H24-N1-C2-O3 -8°; N1-C2-C4-O5 -5°; S11-C12-C13-C14 -57°; C12-C13-C14-C15 -177°; C17-C18-N19-O20 -51° | 0.156 |
| 4 | H24-N1-C2-O3 170°; N1-C2-C4-O5 4°; S11-C12-C13-C14 -54°; C12-C13-C14-C15 -40°; C17-C18-N19-O20 73° | 0.317 |
| 5 | H24-N1-C2-O3 -11°; N1-C2-C4-O5 59°; S11-C12-C13-C14 -144°; C12-C13-C14-C15 88°; C17-C18-N19-O20 172°; hydrogen bond N1-H···N7 2.08 Å; hydrogen bond O20-H···O3 1.89 Å | 0.372 |

**NC(=O)[C@@H]1OCN[C@@H]2CCS[C@H](C[C@H]3CCC[C@@H](NO)C3)[C@@]21Br**

| conformer | shape | relative energy (eV) |
| --- | --- | --- |
| 1 | H24-N1-C2-O3 -2°; N1-C2-C4-O5 -18°; S11-C12-C13-C14 69°; C12-C13-C14-C15 74°; C17-C18-N19-O20 -73° | 0.000 |
| 2 | H24-N1-C2-O3 -1°; N1-C2-C4-O5 -17°; S11-C12-C13-C14 68°; C12-C13-C14-C15 71°; C17-C18-N19-O20 55° | 0.030 |
| 3 | H24-N1-C2-O3 -3°; N1-C2-C4-O5 -17°; S11-C12-C13-C14 95°; C12-C13-C14-C15 174°; C17-C18-N19-O20 179°; C2 on C4 equatorial; C9 on C8 equatorial; C12 on C22 axial; Br23 on C22 equatorial; N7 on C8 axial; C13 on C12 axial; Br23 on C22 axial; C4 on C22 equatorial; C13 on C14 equatorial; N19 on C18 equatorial | 0.055 |
| 4 | H24-N1-C2-O3 10°; N1-C2-C4-O5 164°; S11-C12-C13-C14 150°; C12-C13-C14-C15 -175°; C17-C18-N19-O20 -177°; C2 on C4 equatorial; C9 on C8 equatorial; C12 on C22 axial; Br23 on C22 equatorial; N7 on C8 axial; C13 on C12 axial; Br23 on C22 axial; C4 on C22 equatorial; C13 on C14 equatorial; N19 on C18 equatorial | 0.162 |
| 5 | H24-N1-C2-O3 -4°; N1-C2-C4-O5 174°; S11-C12-C13-C14 150°; C12-C13-C14-C15 178°; C17-C18-N19-O20 54° | 0.272 |

**NC(=O)[C@@H]1OCSC[C@@H]1NC(=O)c1ncc2ccccc2n1**

| conformer | shape | relative energy (eV) |
| --- | --- | --- |
| 1 | H23-N1-C2-O3 179°; N1-C2-C4-O5 2°; C8-C9-N10-C11 75°; C9-N10-C11-O12 4°; N10-C11-C13-N14 4°; C2 on C4 equatorial; N10 on C9 axial | 0.000 |
| 2 | H23-N1-C2-O3 179°; N1-C2-C4-O5 2°; C8-C9-N10-C11 74°; C9-N10-C11-O12 7°; N10-C11-C13-N14 -174°; C2 on C4 equatorial; N10 on C9 axial | 0.004 |